Distorted molecules: computed positions (pm) and forces (nN, ±0.014); atoms in the order of the SMILES, hydrogens last

CC(C)(C)[C@@H]1C[C@@H]1Br

Energy above the relaxed shape: 942 zJ

21
positions, forces
C -40.6 -172.2 -20.5 -7.430 -4.981 4.309
C 28.3 -45.9 -2.6 4.981 3.187 -3.353
C 159.1 -60.4 -101.9 -8.800 -3.133 -3.782
C 88.7 -11.2 135.0 -5.913 -19.201 -1.634
C -55.1 74.3 -48.8 1.181 -5.804 -8.700
C -52.0 207.7 8.9 -15.422 1.302 -25.065
C -179.8 117.9 8.0 2.053 2.989 2.286
Br -247.9 74.7 178.0 -0.685 -0.583 0.314
H -130.9 -182.4 57.1 2.795 0.734 -1.238
H 22.9 -258.1 14.6 -0.847 0.953 -1.768
H -114.0 -192.3 -107.6 3.602 0.793 0.728
H 205.6 27.0 -104.4 3.938 5.939 0.074
H 117.9 -75.2 -216.3 1.503 0.182 4.440
H 220.6 -142.4 -76.8 0.947 -1.336 0.719
H 155.6 48.5 126.0 11.020 13.635 -0.743
H 169.6 -104.9 161.3 -3.797 2.736 -0.789
H 14.5 -19.8 205.0 -2.034 1.361 3.531
H -72.9 64.1 -183.6 1.199 0.639 6.494
H 0.2 215.4 76.2 14.426 3.068 20.334
H -50.3 291.4 -79.9 -0.016 -2.886 4.604
H -245.4 153.2 -64.4 -2.702 0.406 -0.757

Bond to hydrogen, length, relaxed length, force on H away from its neighbour:
C1–H9 119.5 108.9 -2.979
C1–H10 112.4 109.1 -1.758
C1–H11 115.7 109.1 -2.972
C3–H12 99.0 109.1 7.089
C3–H13 122.5 109.1 -4.674
C3–H14 105.5 109.0 1.761
C4–H15 90.1 109.1 17.288
C4–H16 126.6 109.1 -4.617
C4–H17 102.4 108.7 3.774
C5–H18 136.4 108.6 -6.624
C6–H19 85.5 108.0 25.084
C6–H20 122.0 108.0 -5.330
C7–H21 103.9 107.8 2.372

C=CCOC/C=C\OC

Energy above the relaxed shape: 84 zJ

21
positions, forces
C -166.1 -347.4 25.2 -0.066 -0.090 0.008
C -81.1 -278.2 -50.0 0.044 0.067 0.015
C -20.3 -147.4 -11.7 0.110 0.012 -0.084
O -65.3 -107.8 115.6 -0.081 0.293 0.424
C -10.7 17.2 155.5 -1.449 0.372 5.020
C -66.3 131.8 77.0 -0.116 -0.083 0.347
C 3.6 203.2 -11.4 0.060 -0.046 0.021
O 133.9 176.9 -39.2 -0.006 0.004 0.020
C 195.3 273.0 -123.5 0.020 -0.042 -0.039
H -206.4 -441.5 -9.3 0.016 0.029 0.013
H -196.7 -311.1 122.1 -0.001 0.019 0.021
H -51.2 -315.9 -147.1 0.014 0.004 -0.020
H -45.8 -71.6 -86.8 -0.010 0.010 -0.013
H 89.3 -155.8 -11.7 0.002 -0.003 0.000
H -42.0 29.3 281.6 1.551 -0.571 -6.044
H 98.3 14.9 146.6 -0.068 -0.008 0.302
H -170.5 157.2 90.3 -0.002 -0.004 -0.020
H -40.7 285.2 -66.8 -0.006 -0.017 0.011
H 296.7 238.6 -141.1 -0.015 0.015 0.002
H 197.9 370.8 -75.6 -0.001 0.027 0.010
H 142.6 280.4 -218.8 0.003 0.011 0.010

Bond to hydrogen, length, relaxed length, force on H away from its neighbour:
C1–H10 108.0 108.0 -0.035
C1–H11 107.9 107.9 0.026
C2–H12 108.4 108.4 0.020
C3–H13 109.7 109.7 0.018
C3–H14 109.9 109.9 0.002
C5–H15 130.5 108.8 -6.266
C5–H16 109.4 109.4 -0.092
C6–H17 108.1 108.1 -0.001
C7–H18 108.4 108.4 -0.016
C9–H19 108.5 108.5 -0.019
C9–H20 108.9 108.9 0.029
C9–H21 109.2 109.2 -0.009